Computed reaction thermochemistry (isolated molecules, 298.15 K, machine-learned potential, ±0.5 kcal/mol)

{"reaction": "O=C(CS)NC[SiH3] + chlorine (ClCl) → O=C(CS)NC([SiH3])Cl + hydrogen chloride (Cl)", "type": "chlorination of a saturated carbon", "delta_h_kcal_per_mol": -30.9, "gibbs_energy_of_reaction_kcal_per_mol": -29.4, "log10_k": 21.5}
{"reaction": "O=C(CS)NC[SiH3] + chlorine (ClCl) → O=C(NC[SiH3])C(S)Cl + hydrogen chloride (Cl)", "type": "chlorination of a saturated carbon", "delta_h_kcal_per_mol": -25.3, "gibbs_energy_of_reaction_kcal_per_mol": -24.6, "log10_k": 18.0}
{"reaction": "O=C(CS)NC[SiH3] + methane (C) → CCS + O=CNC[SiH3]", "type": "exchange of groups with methane", "delta_h_kcal_per_mol": 8.9, "gibbs_energy_of_reaction_kcal_per_mol": 6.7, "log10_k": -4.9}
{"reaction": "O=C(CS)NC[SiH3] + water (O) → NC[SiH3] + O=C(O)CS", "type": "hydrolysis of the C(=O)-N bond", "delta_h_kcal_per_mol": 9.0, "gibbs_energy_of_reaction_kcal_per_mol": 7.5, "log10_k": -5.5}